**Electron affinities of radicals (calculated, gas phase, 298.15 K, ±0.5 kcal/mol)**

radical	anion	electron affinity (kcal/mol)
[NH]C(=O)C1CC(C(N)=O)C(=O)O1	[NH-]C(=O)C1CC(C(N)=O)C(=O)O1	89.6
NC(=O)[C]1CC(C(N)=O)C(=O)O1	NC(=O)[C-]1CC(C(N)=O)C(=O)O1	43.0
NC(=O)[C]1CC(C(N)=O)OC1=O	NC(=O)[C-]1CC(C(N)=O)OC1=O	68.9
[NH]C(=O)C1CC(C(N)=O)OC1=O	[NH-]C(=O)C1CC(C(N)=O)OC1=O	88.4
[NH]C(=O)C1CC(C2CC2)OC1=O	[NH-]C(=O)C1CC(C2CC2)OC1=O	75.9
NC(=O)[C]1CC(C2CC2)OC1=O	NC(=O)[C-]1CC(C2CC2)OC1=O	61.4
[NH]C(=O)C1CC(C=O)C(=O)O1	[NH-]C(=O)C1CC(C=O)C(=O)O1	85.7
NC(=O)[C]1CC(C=O)C(=O)O1	NC(=O)[C-]1CC(C=O)C(=O)O1	42.8
NC(=O)C1C[C](C=O)C(=O)O1	NC(=O)C1C[C-](C=O)C(=O)O1	73.8
[NH]C(=O)C1CC(Cc2ccccc2)C(=O)O1	[NH-]C(=O)C1CC(Cc2ccccc2)C(=O)O1	80.9
NC(=O)[C]1CC(Cc2ccccc2)C(=O)O1	NC(=O)[C-]1CC(Cc2ccccc2)C(=O)O1	37.7
NC(=O)C1C[C](Cc2ccccc2)C(=O)O1	NC(=O)C1C[C-](Cc2ccccc2)C(=O)O1	50.1
[NH]C(=O)C1CC(Cc2ccccc2)OC1=O	[NH-]C(=O)C1CC(Cc2ccccc2)OC1=O	76.0
NC(=O)[C]1CC(Cc2ccccc2)OC1=O	NC(=O)[C-]1CC(Cc2ccccc2)OC1=O	61.2
[NH]C(=O)C1CC(Cl)C(=O)O1	[NH-]C(=O)C1CC(Cl)C(=O)O1	87.1
NC(=O)[C]1CC(Cl)C(=O)O1	NC(=O)[C-]1CC(Cl)C(=O)O1	45.3
NC(=O)C1C[C](Cl)C(=O)O1	NC(=O)C1C[C-](Cl)C(=O)O1	53.7
[NH]C(=O)C1CC(F)OC1=O	[NH-]C(=O)C1CC(F)OC1=O	80.6
NC(=O)[C]1CC(F)OC1=O	NC(=O)[C-]1CC(F)OC1=O	68.7
[NH]C(=O)C1CC(N)C(=O)O1	[NH-]C(=O)C1CC(N)C(=O)O1	81.7
NC(=O)[C]1CC(N)C(=O)O1	NC(=O)[C-]1CC(N)C(=O)O1	39.5
N[C]1CC(C(N)=O)OC1=O	NC(=O)C1C[C-](N)C(=O)O1	34.5
[NH]C1CC(C(N)=O)OC1=O	[NH-]C1CC(C(N)=O)OC1=O	41.3
[NH]C(=O)C1CC(N)OC1=O	[NH-]C(=O)C1CC(N)OC1=O	80.5
NC(=O)[C]1CC(N)OC1=O	NC(=O)[C-]1CC(N)OC1=O	62.5
[NH]C(=O)C1CC(O)C(=O)O1	[NH-]C(=O)C1CC(O)C(=O)O1	90.2
NC(=O)[C]1CC(O)C(=O)O1	NC(=O)[C-]1CC(O)C(=O)O1	42.7
NC(=O)C1C[C](O)C(=O)O1	NC(=O)C1C[C-](O)C(=O)O1	38.2
NC(=O)C1CC([O])C(=O)O1	NC(=O)C1CC([O-])C(=O)O1	79.8
[NH]C(=O)C1CC(S)C(=O)O1	[NH-]C(=O)C1CC(S)C(=O)O1	84.5
NC(=O)[C]1CC(S)C(=O)O1	NC(=O)[C-]1CC(S)C(=O)O1	43.1
NC(=O)C1C[C](S)C(=O)O1	NC(=O)C1C[C-](S)C(=O)O1	48.5
NC(=O)C1CC([S])C(=O)O1	NC(=O)C1CC([S-])C(=O)O1	67.8
[NH]C(=O)C1CC(S)OC1=O	[NH-]C(=O)C1CC(S)OC1=O	79.9
NC(=O)[C]1CC(S)OC1=O	NC(=O)[C-]1CC(S)OC1=O	67.3
NC(=O)C1CC([S])OC1=O	NC(=O)C1CC([S-])OC1=O	72.6